# Geometry, calculated (isolated molecules, Å, at the energy minimum)

## CC(C)(C)c1nccc(-c2ccncc2)n1, C13H15N3

Rotational constants (GHz): 1.183, 0.300, 0.253

31
CC(C)(C)c1nccc(-c2ccncc2)n1
N -4.040 1.459 2.672
N -0.008 0.023 0.038
H 2.234 0.765 1.272
C 2.501 -0.267 1.052
C -4.355 1.524 1.376
H 2.582 -2.292 -1.743
C -1.899 0.577 2.022
C 0.883 -0.378 -0.866
H 2.068 -2.719 -0.104
H 4.263 0.169 -0.983
H 3.735 -2.215 -0.400
C -2.240 0.639 0.673
C -2.825 0.991 2.970
C -1.647 -0.052 -1.677
H -5.338 1.911 1.145
C -0.643 -0.460 -2.543
H -0.926 0.212 2.315
C -1.276 0.193 -0.361
C 3.222 0.328 -1.264
C 2.697 -2.047 -0.689
H 3.545 -0.422 1.325
H 3.107 0.115 -2.325
H 2.980 1.377 -1.091
C 2.320 -0.585 -0.427
H -2.580 0.945 4.023
H -2.664 0.051 -2.020
H -0.862 -0.666 -3.584
C -3.503 1.131 0.351
N 0.618 -0.625 -2.159
H 1.881 -0.911 1.674
H -3.830 1.229 -0.674

## CC(C)(C)c1nccc(CF)n1, C9H13FN2

Rotational constants (GHz): 1.896, 0.557, 0.476

25
CC(C)(C)c1nccc(CF)n1
H 1.193 0.429 3.013
C 1.084 0.011 2.012
C -1.349 0.565 2.089
C 0.338 -1.247 -1.778
H -2.305 0.645 -2.580
C 1.294 -2.312 -2.222
H 1.208 2.368 0.615
C 0.279 2.221 1.168
H -1.218 0.974 3.091
C -0.688 -0.778 -2.577
H -1.615 -0.488 2.183
H 0.883 -1.055 2.100
F 1.003 -2.728 -3.506
N -1.283 0.701 -0.800
C -1.481 0.218 -2.022
H 1.228 -3.172 -1.557
H -0.520 2.750 0.653
H 2.027 0.128 1.482
H -0.858 -1.165 -3.569
H 2.312 -1.927 -2.205
N 0.555 -0.780 -0.545
H -2.170 1.086 1.601
H 0.402 2.653 2.162
C -0.051 0.730 1.293
C -0.265 0.173 -0.102

## CC(C)c1ccnc(-c2ccco2)n1, C11H12N2O

Rotational constants (GHz): 1.334, 0.436, 0.353

26
CC(C)c1ccnc(-c2ccco2)n1
H -0.151 -3.246 2.074
H 1.978 2.952 1.811
H -4.305 -1.865 -2.829
C 0.903 -1.387 1.807
C -3.062 -0.009 -2.905
H -3.471 0.588 -3.700
H -1.335 1.179 -2.067
C -0.866 -1.004 -0.138
C 2.798 1.048 0.008
H 1.619 -1.550 2.598
C -1.817 -0.756 -1.213
C -1.955 0.301 -2.062
C 0.925 -0.226 1.037
C 1.940 0.864 1.258
H 2.169 1.340 -0.832
H 2.582 0.551 2.085
H 3.315 0.127 -0.258
H 3.542 1.826 0.173
C -0.076 -2.322 1.514
N -0.972 -2.149 0.542
H 0.582 2.481 0.830
N 0.036 -0.035 0.062
O -2.762 -1.698 -1.473
C -3.506 -1.227 -2.500
C 1.243 2.168 1.637
H 0.645 2.049 2.541

## CC(C)c1ccnc(CN)n1, C8H13N3

Rotational constants (GHz): 1.986, 0.698, 0.590

24
CC(C)c1ccnc(CN)n1
C 0.590 2.335 0.509
N -0.738 2.224 0.468
H -3.265 2.089 -1.280
C -1.216 0.998 0.240
N -0.491 -0.107 0.055
H 1.936 -3.156 0.831
H 1.584 -1.117 -2.290
C 1.647 -1.237 -0.119
H 1.581 -1.849 1.967
H 1.943 -2.727 -1.656
H -3.139 2.816 0.156
H 0.291 -2.516 0.962
H 2.703 -0.961 -0.069
H -2.960 -0.055 -0.345
H 0.296 -2.086 -1.567
C 1.434 1.252 0.325
N -3.469 1.972 -0.296
C 1.352 -1.826 -1.496
H -3.039 0.656 1.251
H 0.984 3.326 0.696
C 0.841 0.016 0.096
H 2.508 1.364 0.357
C 1.347 -2.252 0.982
C -2.719 0.841 0.223